Calculated positions (Å), relaxed molecules. Atoms in the order of the SMILES, hydrogens last

20
C6H9NO3S
C -0.698 -0.151 -3.606
S -0.639 1.342 -2.605
O -1.984 1.955 -2.609
C -0.496 0.469 -1.029
N 0.467 -0.316 -0.816
C 0.571 -1.000 0.414
O -0.065 -1.997 0.642
C 1.587 -0.416 1.368
C 0.883 0.379 2.441
C -0.374 -0.054 3.041
O -0.352 0.990 2.052
H 0.211 -0.720 -3.424
H -1.584 -0.718 -3.332
H -0.753 0.171 -4.643
H -1.275 0.741 -0.314
H 2.277 0.228 0.824
H 2.147 -1.233 1.822
H 1.525 1.026 3.026
H -0.621 0.283 4.038
H -0.827 -0.980 2.710

Bonds of each atom but hydrogen, with their lengths:
C1: S2 1.798, H12 1.088, H13 1.087, H14 1.087
S2: C1 1.798, O3 1.478, C4 1.807
O3: S2 1.478
C4: S2 1.807, N5 1.261, H15 1.092
N5: C4 1.261, C6 1.411
C6: N5 1.411, O7 1.204, C8 1.511
O7: C6 1.204
C8: C6 1.511, C9 1.510, H16 1.089, H17 1.090
C9: C8 1.510, C10 1.459, O11 1.432, H18 1.083
C10: C9 1.459, O11 1.438, H19 1.081, H20 1.083
O11: C9 1.432, C10 1.438

Double bonds: S2=O3, C4=N5, C6=O7

SMILES: C[S@@](=O)/C=N/C(=O)C[C@@H]1CO1


23
C8H11FO3
C -1.141 1.384 -2.475
C -0.608 0.172 -1.766
O 0.134 -0.622 -2.304
C -1.066 -0.023 -0.335
C -0.224 -1.031 0.437
C -0.839 -1.324 1.805
O -0.324 -0.316 2.693
C 0.855 0.147 2.218
O 1.524 0.946 2.803
C 1.152 -0.518 0.881
C 1.978 0.367 -0.019
F 1.279 1.530 -0.333
H -0.889 1.339 -3.531
H -2.220 1.462 -2.346
H -0.691 2.270 -2.027
H -1.108 0.944 0.169
H -2.097 -0.388 -0.391
H -0.134 -1.939 -0.155
H -1.922 -1.248 1.824
H -0.537 -2.301 2.184
H 1.780 -1.385 1.117
H 2.884 0.670 0.502
H 2.214 -0.134 -0.954

Bonds of each atom but hydrogen, with their lengths:
C1: C2 1.502, H13 1.087, H14 1.089, H15 1.090
C2: C1 1.502, O3 1.213, C4 1.515
O3: C2 1.213
C4: C2 1.515, C5 1.523, H16 1.091, H17 1.095
C5: C4 1.523, C6 1.528, C10 1.534, H18 1.088
C6: C5 1.528, O7 1.439, H19 1.086, H20 1.091
O7: C6 1.439, C8 1.353
C8: O7 1.353, O9 1.195, C10 1.522
O9: C8 1.195
C10: C5 1.534, C8 1.522, C11 1.508, H21 1.096
C11: C10 1.508, F12 1.393, H22 1.088, H23 1.087
F12: C11 1.393

Double bonds: C2=O3, C8=O9

SMILES: CC(=O)C[C@@H]1COC(=O)[C@@H]1CF


24
C6H13O4P
C 3.552 0.614 0.892
C 2.722 -0.655 0.708
C 1.586 -0.715 1.679
C 0.297 -0.660 1.370
O -0.111 -0.598 0.041
P -1.516 0.030 -0.317
O -2.564 -0.189 0.672
O -1.793 -0.550 -1.749
C -2.331 -1.878 -1.846
O -1.143 1.521 -0.620
C -2.211 2.463 -0.806
H 4.392 0.635 0.199
H 2.941 1.498 0.716
H 3.949 0.677 1.905
H 2.334 -0.704 -0.308
H 3.362 -1.528 0.851
H 1.817 -0.786 2.735
H -0.512 -0.684 2.084
H -1.555 -2.605 -1.620
H -2.665 -1.999 -2.870
H -3.165 -1.994 -1.158
H -2.946 2.355 -0.012
H -2.679 2.303 -1.775
H -1.760 3.448 -0.770

Bonds of each atom but hydrogen, with their lengths:
C1: C2 1.527, H12 1.089, H13 1.089, H14 1.090
C2: C1 1.527, C3 1.496, H15 1.089, H16 1.092
C3: C2 1.496, C4 1.327, H17 1.083
C4: C3 1.327, O5 1.392, H18 1.079
O5: C4 1.392, P6 1.580
P6: O5 1.580, O7 1.458, O8 1.570, O10 1.567
O7: P6 1.458
O8: P6 1.570, C9 1.436
C9: O8 1.436, H19 1.087, H20 1.084, H21 1.087
O10: P6 1.567, C11 1.436
C11: O10 1.436, H22 1.087, H23 1.088, H24 1.084

Double bonds: C3=C4, P6=O7

SMILES: CC/C=C\OP(=O)(OC)OC


27
C12H14O
C 0.280 -0.809 -4.155
C -0.505 -1.197 -3.081
C -0.184 -0.809 -1.780
C 0.944 -0.022 -1.566
O 1.352 0.412 -0.337
C 0.587 -0.005 0.755
C 0.576 0.932 1.910
C 0.298 0.334 3.281
C -1.234 0.243 3.365
C -1.704 0.019 1.919
C -0.674 0.741 1.062
C 1.741 0.371 -2.641
C 1.407 -0.022 -3.926
H 0.022 -1.112 -5.160
H -1.383 -1.807 -3.243
H -0.810 -1.110 -0.955
H 0.619 -1.075 0.944
H 1.169 1.828 1.809
H 0.750 -0.656 3.369
H 0.713 0.951 4.076
H -1.580 -0.529 4.050
H -1.625 1.199 3.717
H -2.709 0.403 1.749
H -1.722 -1.049 1.683
H -0.976 1.498 0.354
H 2.613 0.980 -2.444
H 2.030 0.287 -4.754

Bonds of each atom but hydrogen, with their lengths:
C1: C2 1.386, C13 1.394, H14 1.081
C2: C1 1.386, C3 1.395, H15 1.081
C3: C2 1.395, C4 1.392, H16 1.078
C4: C3 1.392, O5 1.366, C12 1.395
O5: C4 1.366, C6 1.397
C6: O5 1.397, C7 1.487, C11 1.497, H17 1.087
C7: C6 1.487, C8 1.521, C11 1.523, H18 1.079
C8: C7 1.521, C9 1.537, H19 1.092, H20 1.089
C9: C8 1.537, C10 1.537, H21 1.089, H22 1.091
C10: C9 1.537, C11 1.522, H23 1.089, H24 1.094
C11: C6 1.497, C7 1.523, C10 1.522, H25 1.080
C12: C4 1.395, C13 1.385, H26 1.082
C13: C1 1.394, C12 1.385, H27 1.081

Aromatic bonds: C1:C2, C1:C13, C2:C3, C3:C4, C4:C12, C12:C13

SMILES: c1ccc(O[C@H]2[C@@H]3CCC[C@@H]32)cc1


30
C14H14O2
C -4.051 -2.478 2.385
C -3.128 -3.262 3.286
O -3.569 -4.081 4.073
C -1.676 -3.030 3.207
C -1.093 -2.142 2.379
C 0.334 -1.930 2.322
C 0.960 -1.037 1.521
C 0.329 -0.139 0.584
C 1.054 0.715 -0.151
O 0.450 1.623 -0.962
C 1.187 2.136 -2.005
C 0.875 3.429 -2.406
C 1.557 3.992 -3.475
C 2.549 3.273 -4.136
C 2.845 1.979 -3.729
C 2.162 1.397 -2.665
H -5.076 -2.759 2.606
H -3.832 -2.692 1.339
H -3.924 -1.407 2.538
H -1.080 -3.635 3.880
H -1.719 -1.553 1.721
H 0.939 -2.539 2.982
H 2.041 -0.979 1.582
H -0.745 -0.127 0.467
H 2.136 0.766 -0.104
H 0.105 3.970 -1.875
H 1.317 4.999 -3.787
H 3.080 3.717 -4.965
H 3.603 1.408 -4.246
H 2.370 0.379 -2.370

Bonds of each atom but hydrogen, with their lengths:
C1: C2 1.509, H17 1.086, H18 1.090, H19 1.089
C2: C1 1.509, O3 1.218, C4 1.473
O3: C2 1.218
C4: C2 1.473, C5 1.347, H20 1.084
C5: C4 1.347, C6 1.444, H21 1.082
C6: C5 1.444, C7 1.353, H22 1.083
C7: C6 1.353, C8 1.443, H23 1.084
C8: C7 1.443, C9 1.340, H24 1.080
C9: C8 1.340, O10 1.359, H25 1.084
O10: C9 1.359, C11 1.376
C11: O10 1.376, C12 1.389, C16 1.390
C12: C11 1.389, C13 1.387, H26 1.081
C13: C12 1.387, C14 1.392, H27 1.081
C14: C13 1.392, C15 1.388, H28 1.080
C15: C14 1.388, C16 1.392, H29 1.081
C16: C11 1.390, C15 1.392, H30 1.080

Double bonds: C2=O3, C4=C5, C6=C7, C8=C9
Aromatic bonds: C11:C12, C11:C16, C12:C13, C13:C14, C14:C15, C15:C16

SMILES: CC(=O)/C=C/C=C\C=C\Oc1ccccc1


21
C7H11NO2
N -0.883 0.989 -2.991
C 0.079 0.247 -2.382
O 1.224 0.179 -2.793
C -0.362 -0.515 -1.147
C 0.008 0.232 0.133
C -0.897 1.408 0.401
O -1.876 1.689 -0.253
C -0.032 -0.667 1.350
C 0.820 -0.340 2.544
C 1.166 -1.511 1.666
H -1.696 1.242 -2.455
H -0.577 1.614 -3.715
H -1.434 -0.705 -1.160
H 0.169 -1.464 -1.159
H 1.029 0.623 0.045
H -0.632 2.007 1.288
H -1.000 -1.109 1.552
H 0.419 -0.540 3.525
H 1.452 0.534 2.481
H 2.021 -1.412 1.013
H 1.000 -2.502 2.056

Bonds of each atom but hydrogen, with their lengths:
N1: C2 1.359, H11 1.006, H12 1.004
C2: N1 1.359, O3 1.218, C4 1.517
O3: C2 1.218
C4: C2 1.517, C5 1.528, H13 1.089, H14 1.088
C5: C4 1.528, C6 1.508, C8 1.514, H15 1.097
C6: C5 1.508, O7 1.210, H16 1.103
O7: C6 1.210
C8: C5 1.514, C9 1.503, C10 1.499, H17 1.083
C9: C8 1.503, C10 1.504, H18 1.078, H19 1.080
C10: C8 1.499, C9 1.504, H20 1.080, H21 1.078

Double bonds: C2=O3, C6=O7

SMILES: NC(=O)C[C@@H](C=O)C1CC1


28
C9H16N2O
C 3.211 -0.549 -0.614
O 1.820 -0.556 -0.933
C 1.079 0.410 -0.365
C -0.362 0.293 -0.775
C -1.186 -0.777 -0.023
C -2.606 -0.720 -0.584
C -1.225 -0.479 1.473
C -0.619 -2.177 -0.246
N 1.645 1.265 0.390
C 0.838 2.325 0.970
C 0.499 3.360 -0.017
N 0.220 4.153 -0.811
H 3.634 -1.383 -1.163
H 3.666 0.389 -0.921
H 3.359 -0.676 0.456
H -0.851 1.260 -0.660
H -0.373 0.053 -1.840
H -3.243 -1.447 -0.080
H -3.044 0.269 -0.444
H -2.612 -0.946 -1.651
H -1.782 -1.259 1.994
H -1.723 0.470 1.675
H -0.222 -0.445 1.900
H 0.367 -2.288 0.199
H -1.283 -2.916 0.203
H -0.531 -2.398 -1.311
H -0.091 1.968 1.416
H 1.417 2.798 1.760

Bonds of each atom but hydrogen, with their lengths:
C1: O2 1.427, H13 1.084, H14 1.087, H15 1.088
O2: C1 1.427, C3 1.343
C3: O2 1.343, C4 1.503, N9 1.273
C4: C3 1.503, C5 1.546, H16 1.090, H17 1.092
C5: C4 1.546, C6 1.528, C7 1.526, C8 1.527
C6: C5 1.528, H18 1.090, H19 1.091, H20 1.091
C7: C5 1.526, H21 1.091, H22 1.091, H23 1.091
C8: C5 1.527, H24 1.087, H25 1.090, H26 1.091
N9: C3 1.273, C10 1.453
C10: N9 1.453, C11 1.470, H27 1.091, H28 1.088
C11: C10 1.470, N12 1.156
N12: C11 1.156

Double bond: C3=N9
Triple bond: C11#N12

SMILES: CO/C(CC(C)(C)C)=N/CC#N